## Computed conformers (isolated molecules, atoms numbered as in the SMILES, hydrogens last, ±0.4 kJ/mol)

### COC(=O)[C@H]1CCC[C@@H]1C#Cc1cc([Si](C)(C)C)nnn1

conformer: shape, ΔE (kJ/mol)
- 1: C1-O2-C3-O4 0°; O2-C3-C5-C6 85°; C13-C14-Si15-C16 -120°, 0.0
- 2: C1-O2-C3-O4 1°; O2-C3-C5-C6 77°; C13-C14-Si15-C16 1°, 0.1
- 3: C1-O2-C3-O4 1°; O2-C3-C5-C6 90°; C13-C14-Si15-C16 123°, 0.3
- 4: C1-O2-C3-O4 1°; O2-C3-C5-C6 87°; C13-C14-Si15-C16 0°, 0.5
- 5: C1-O2-C3-O4 0°; O2-C3-C5-C6 170°; C13-C14-Si15-C16 -2°, 2.3

### CNc1ccc(CO)cc1C(=O)O

- 1: C1-N2-C3-C4 1°; C5-C6-C7-O8 -62°; C6-C7-O8-H22 -52°; C9-C10-C11-O12 180°; C10-C11-O13-H24 -180°; hydrogen bond N2-H···O12 1.89 Å, 0.0
- 2: C1-N2-C3-C4 -2°; C5-C6-C7-O8 56°; C6-C7-O8-H22 -172°; C9-C10-C11-O12 179°; C10-C11-O13-H24 180°; hydrogen bond N2-H···O12 1.89 Å, 5.5
- 3: C1-N2-C3-C4 2°; C5-C6-C7-O8 -62°; C6-C7-O8-H22 -53°; C9-C10-C11-O12 -1°; C10-C11-O13-H24 180°, 14.8
- 4: C1-N2-C3-C4 5°; C5-C6-C7-O8 -103°; C6-C7-O8-H22 46°; C9-C10-C11-O12 3°; C10-C11-O13-H24 179°, 18.2
- 5: C1-N2-C3-C4 3°; C5-C6-C7-O8 -50°; C6-C7-O8-H22 173°; C9-C10-C11-O12 1°; C10-C11-O13-H24 180°, 20.3

### O/N=C/[C@H]1CCCCOCC1

- 1: H12-O1-N2-C3 179°; N2-C3-C4-C5 -121°, 0.0
- 2: H12-O1-N2-C3 -180°; N2-C3-C4-C5 121°, 3.3
- 3: H12-O1-N2-C3 180°; N2-C3-C4-C5 -132°, 4.3
- 4: H12-O1-N2-C3 -180°; N2-C3-C4-C5 106°, 7.0

### O/N=C\[C@H]1CCCCOCC1

- 1: H12-O1-N2-C3 -178°; N2-C3-C4-C5 153°, 0.0
- 2: H12-O1-N2-C3 -178°; N2-C3-C4-C5 153°, 1.1
- 3: H12-O1-N2-C3 178°; N2-C3-C4-C5 82°, 6.1
- 4: H12-O1-N2-C3 180°; N2-C3-C4-C5 -56°, 9.7
- 5: H12-O1-N2-C3 -179°; N2-C3-C4-C5 156°, 9.9

### CC(=O)O/C(C)=C/c1ccc(F)cc1

- 1: C1-C2-O4-C5 179°; C2-O4-C5-C6 -71°; C5-C7-C8-C9 -139°, 0.0
- 2: C1-C2-O4-C5 175°; C2-O4-C5-C6 -71°; C5-C7-C8-C9 -141°, 0.2
- 3: C1-C2-O4-C5 176°; C2-O4-C5-C6 -77°; C5-C7-C8-C9 138°, 1.8
- 4: C1-C2-O4-C5 0°; C2-O4-C5-C6 -101°; C5-C7-C8-C9 -140°, 21.7
- 5: C1-C2-O4-C5 6°; C2-O4-C5-C6 91°; C5-C7-C8-C9 -140°, 22.6

### CC(=O)O/C(C)=C\c1ccc(F)cc1

- 1: C1-C2-O4-C5 -180°; C2-O4-C5-C6 -79°; C5-C7-C8-C9 28°, 0.0
- 2: C1-C2-O4-C5 179°; C2-O4-C5-C6 76°; C5-C7-C8-C9 158°, 0.1
- 3: C1-C2-O4-C5 178°; C2-O4-C5-C6 -75°; C5-C7-C8-C9 -45°, 1.3
- 4: C1-C2-O4-C5 7°; C2-O4-C5-C6 -107°; C5-C7-C8-C9 25°, 13.8